# Torsional profiles (computed, isolated molecules, the rest relaxed at each angle, atoms numbered as in the SMILES, hydrogens last, from a machine-learned potential, ±0.1 kcal/mol)

## C[C@@H](Cl)Oc1ccccc1

| C1-C2-O4-C5 angle (degrees) | energy (kcal/mol) |
| --- | --- |
| 0 | 6.4 |
| 30 | 6.8 |
| 60 | 4.7 |
| 90 | 3.7 |
| 120 | 3.3 |
| 150 | 0.4 |
| 180 | 0.6 |
| 210 | 4.5 |
| 240 | 7.7 |
| 270 | 5.8 |
| 300 | 3.7 |
| 330 | 3.5 |

## CO/C(C)=N/CCl

| C1-O2-C3-C4 angle (degrees) | energy (kcal/mol) |
| --- | --- |
| 0 | 10.0 |
| 30 | 9.5 |
| 60 | 10.6 |
| 90 | 10.9 |
| 120 | 5.8 |
| 150 | 2.5 |
| 180 | 0.0 |
| 210 | 2.5 |
| 240 | 5.8 |
| 270 | 10.9 |
| 300 | 10.6 |
| 330 | 9.5 |

## C=C/C=C/[C@@H]1CO1

| C3-C4-C5-C6 angle (degrees) | energy (kcal/mol) |
| --- | --- |
| 0 | 3.0 |
| 30 | 2.1 |
| 60 | 0.7 |
| 90 | 1.2 |
| 120 | 3.4 |
| 150 | 3.5 |
| 180 | 1.0 |
| 210 | 0.0 |
| 240 | 1.3 |
| 270 | 3.1 |
| 300 | 2.7 |
| 330 | 2.3 |

## C[SiH2]c1ccccc1

| C1-Si2-C3-C4 angle (degrees) | energy (kcal/mol) |
| --- | --- |
| 0 | 0.2 |
| 30 | 0.1 |
| 60 | 0.0 |
| 90 | 0.0 |
| 120 | 0.0 |
| 150 | 0.1 |
| 180 | 0.2 |
| 210 | 0.1 |
| 240 | 0.0 |
| 270 | 0.0 |
| 300 | 0.0 |
| 330 | 0.1 |

## CCc1ccno1

| C1-C2-C3-C4 angle (degrees) | energy (kcal/mol) |
| --- | --- |
| 0 | 0.0 |
| 30 | 0.4 |
| 60 | 0.9 |
| 90 | 0.4 |
| 120 | 0.1 |
| 150 | 0.8 |
| 180 | 1.5 |
| 210 | 0.8 |
| 240 | 0.1 |
| 270 | 0.4 |
| 300 | 0.9 |
| 330 | 0.4 |

## CS(=O)(=O)/C=N/CF

| C1-S2-C5-N6 angle (degrees) | energy (kcal/mol) |
| --- | --- |
| 0 | 0.0 |
| 30 | 0.8 |
| 60 | 2.2 |
| 90 | 3.0 |
| 120 | 3.2 |
| 150 | 4.0 |
| 180 | 4.7 |
| 210 | 4.0 |
| 240 | 3.2 |
| 270 | 3.0 |
| 300 | 2.2 |
| 330 | 0.8 |